# Conformers (computed, isolated molecules, atoms numbered as in the SMILES, hydrogens last, machine-learned potential, ±0.4 kJ/mol)

## CN(C)COC(=S)CN

conformer: shape | ΔE (kJ/mol)
- 1: C1-N2-C4-O5 65°; N2-C4-O5-C6 -177°; C4-O5-C6-S7 -1°; O5-C6-C8-N9 -44°; C6-C8-N9-H20 -62° | 0.00
- 2: C1-N2-C4-O5 66°; N2-C4-O5-C6 -179°; C4-O5-C6-S7 1°; O5-C6-C8-N9 -157°; C6-C8-N9-H20 -41° | 1.15
- 3: C1-N2-C4-O5 -66°; N2-C4-O5-C6 -179°; C4-O5-C6-S7 -3°; O5-C6-C8-N9 -46°; C6-C8-N9-H20 64° | 5.00
- 4: C1-N2-C4-O5 65°; N2-C4-O5-C6 173°; C4-O5-C6-S7 3°; O5-C6-C8-N9 88°; C6-C8-N9-H20 -172° | 6.41
- 5: C1-N2-C4-O5 165°; N2-C4-O5-C6 -176°; C4-O5-C6-S7 0°; O5-C6-C8-N9 -54°; C6-C8-N9-H20 54° | 12.50

## C=CCCOC(=O)CCC#N

- 1: C1-C2-C3-C4 -119°; C2-C3-C4-O5 -64°; C3-C4-O5-C6 179°; C4-O5-C6-O7 0°; O5-C6-C8-C9 179° | 0.00
- 2: C1-C2-C3-C4 117°; C2-C3-C4-O5 177°; C3-C4-O5-C6 -179°; C4-O5-C6-O7 1°; O5-C6-C8-C9 180° | 0.21
- 3: C1-C2-C3-C4 120°; C2-C3-C4-O5 -62°; C3-C4-O5-C6 -84°; C4-O5-C6-O7 -3°; O5-C6-C8-C9 -55° | 1.66
- 4: C1-C2-C3-C4 120°; C2-C3-C4-O5 -66°; C3-C4-O5-C6 178°; C4-O5-C6-O7 0°; O5-C6-C8-C9 -157° | 2.57
- 5: C1-C2-C3-C4 -121°; C2-C3-C4-O5 66°; C3-C4-O5-C6 -174°; C4-O5-C6-O7 0°; O5-C6-C8-C9 -159° | 2.75

## C=C[C@H](N/C=C/[C@H]1CO1)c1ccc([N+](=O)[O-])cc1

- 1: C1-C2-C3-N4 -119°; C2-C3-N4-C5 165°; C3-N4-C5-C6 14°; C5-C6-C7-C8 -69°; C2-C3-C10-C11 -84° | 0.00
- 2: C1-C2-C3-N4 -124°; C2-C3-N4-C5 62°; C3-N4-C5-C6 145°; C5-C6-C7-C8 158°; C2-C3-C10-C11 79° | 6.42
- 3: C1-C2-C3-N4 -13°; C2-C3-N4-C5 173°; C3-N4-C5-C6 -10°; C5-C6-C7-C8 -74°; C2-C3-C10-C11 -81° | 7.18
- 4: C1-C2-C3-N4 -120°; C2-C3-N4-C5 174°; C3-N4-C5-C6 -150°; C5-C6-C7-C8 -75°; C2-C3-C10-C11 -94° | 8.51
- 5: C1-C2-C3-N4 -123°; C2-C3-N4-C5 64°; C3-N4-C5-C6 145°; C5-C6-C7-C8 -67°; C2-C3-C10-C11 -96° | 8.81

## CS(=O)(=O)CC(=O)/C=C(\O)[C@H]1CO1

- 1: C1-S2-C5-C6 66°; S2-C5-C6-O7 -88°; C5-C6-C8-C9 -177°; C8-C9-O10-H20 1°; C8-C9-C11-C12 -59°; hydrogen bond O10-H···O7 1.66 Å | 0.00
- 2: C1-S2-C5-C6 -70°; S2-C5-C6-O7 80°; C5-C6-C8-C9 179°; C8-C9-O10-H20 0°; C8-C9-C11-C12 -65°; hydrogen bond O10-H···O7 1.66 Å | 2.94
- 3: C1-S2-C5-C6 170°; S2-C5-C6-O7 -117°; C5-C6-C8-C9 -177°; C8-C9-O10-H20 1°; C8-C9-C11-C12 -56°; hydrogen bond O10-H···O7 1.67 Å | 9.33
- 4: C1-S2-C5-C6 -55°; S2-C5-C6-O7 108°; C5-C6-C8-C9 179°; C8-C9-O10-H20 -1°; C8-C9-C11-C12 21°; hydrogen bond O10-H···O7 1.68 Å | 14.25

## CC(=O)OCOC(=O)[C@H](O)c1ccccc1

- 1: C1-C2-O4-C5 -170°; C2-O4-C5-O6 75°; O4-C5-O6-C7 74°; C5-O6-C7-O8 18°; O6-C7-C9-O10 -166°; hydrogen bond O10-H···O8 2.08 Å | 0.00
- 2: C1-C2-O4-C5 177°; C2-O4-C5-O6 -82°; O4-C5-O6-C7 -83°; C5-O6-C7-O8 1°; O6-C7-C9-O10 -171°; hydrogen bond O10-H···O8 2.04 Å | 6.72
- 3: C1-C2-O4-C5 170°; C2-O4-C5-O6 -73°; O4-C5-O6-C7 -73°; C5-O6-C7-O8 -18°; O6-C7-C9-O10 37° | 11.12
- 4: C1-C2-O4-C5 175°; C2-O4-C5-O6 -166°; O4-C5-O6-C7 77°; C5-O6-C7-O8 6°; O6-C7-C9-O10 -170°; hydrogen bond O10-H···O8 2.05 Å | 11.82

## CC(=O)c1ccno1

- 1: C1-C2-C4-C5 180° | 0.00
- 2: C1-C2-C4-C5 1° | 9.47

13
CC(=O)c1ccno1 conformer 1, 0.00 kJ/mol
C -1.5816 -0.1118 1.5387
C -0.8420 -0.8279 0.4477
O -1.0723 -1.9705 0.1157
C 0.2245 -0.0766 -0.2556
C 1.0622 -0.4309 -1.2639
C 1.8236 0.7424 -1.4791
N 1.4743 1.7138 -0.6714
O 0.4549 1.1987 0.1134
H -2.0697 0.7746 1.1345
H -2.3159 -0.7830 1.9707
H -0.8827 0.2299 2.3013
H 1.1125 -1.3803 -1.7622
H 2.6121 0.9216 -2.1899

13
CC(=O)c1ccno1 conformer 2, 9.47 kJ/mol
C -0.3548 1.8118 0.9230
C -0.3885 1.2291 -0.4638
O -0.6952 1.8683 -1.4435
C -0.0191 -0.2034 -0.5747
C 0.3408 -1.1308 0.3539
C 0.5524 -2.2995 -0.4172
N 0.3378 -2.0856 -1.6909
O -0.0258 -0.7561 -1.7982
H 0.6473 1.7279 1.3429
H -0.6469 2.8554 0.8731
H -1.0363 1.2685 1.5774
H 0.4382 -1.0022 1.4157
H 0.8501 -3.2834 -0.0977